Enthalpies of isomers (computed, isolated molecules, 298.15 K):

**C5H4BrF3O (±0.2 kcal/mol)**

isomer: ΔH relative to the lowest isomer listed (kcal/mol)
FC(F)(F)O/C=C\C=C/Br: 0.0
FC(F)(F)O/C=C/C=C\Br: 0.5
FC(F)(F)O/C=C\C=C\Br: 0.8
FC(F)(F)O/C=C/C=C/Br: 1.2

**C11H17ClN3O4PS (±0.3 kcal/mol)**

C[P@](CS(C)(=O)=O)[C@]1(Cl)CC[C@H](C(=O)O)Cc2[nH]nnc21: 0.0
C[P@](CS(C)(=O)=O)[C@]1(Cl)CC[C@@H](C(=O)O)Cc2[nH]nnc21: 1.8
C[P@](CS(C)(=O)=O)[C@@]1(Cl)CC[C@H](C(=O)O)Cc2[nH]nnc21: 3.3
C[P@](CS(C)(=O)=O)[C@@]1(Cl)CC[C@@H](C(=O)O)Cc2[nH]nnc21: 3.9

**C21H22O (±0.9 kcal/mol)**

CCOc1cc(CCCc2ccccc2)c2ccccc2c1: 0.0
CCOc1c(C#Cc2ccccc2)ccc2c1CCCCC2: 41.2

**C13H11FS (±0.2 kcal/mol)**

Fc1ccc([C@H]2C[C@H]2c2cccs2)cc1: 0.0
Fc1ccc([C@H]2C[C@@H]2c2cccs2)cc1: 0.2

**C13H24OS (±0.2 kcal/mol)**

CC(C)[C@H]1CCCC[C@@H]2COCS[C@H]2C1: 0.0
CC(C)[C@H]1CCCC[C@H]2COCS[C@@H]2C1: 0.9
CC(C)[C@H]1CCCC[C@@H]2COCS[C@@H]2C1: 1.8
CC(C)[C@H]1CCCC[C@H]2COCS[C@H]2C1: 4.2

**C11H10F3NO (±0.3 kcal/mol)**

NC(=O)C/C=C/c1cccc(C(F)(F)F)c1: 0.0
NC(=O)C/C=C\c1cccc(C(F)(F)F)c1: 1.3

**C6H7NO2S (±0.2 kcal/mol)**

N#C[C@H]1CS[C@H](C(=O)O)C1: 0.0
N#C[C@H]1CS[C@@H](C(=O)O)C1: 1.3

**C11H11N3O4 (±0.3 kcal/mol)**

C=C[C@H](N/C=C/c1ccc([N+](=O)[O-])cc1)[N+](=O)[O-]: 0.0
C=C[C@H](N/C=C\c1ccc([N+](=O)[O-])cc1)[N+](=O)[O-]: 0.3